Calculated positions (Å) and forces (eV/Å, ±0.009), a distorted molecule. Atoms in the order of the SMILES, hydrogens last

## C=C[C@H](CF)OC(=O)Cc1ccccc1

Energy above the relaxed shape: 1.682 eV

atom	x (Å)	y (Å)	z (Å)	Fx (eV/Å)	Fy (eV/Å)	Fz (eV/Å)
C1	-0.007	-0.165	-2.141	-0.967	1.958	-2.092
C2	-0.139	1.175	-2.382	0.969	-2.236	3.230
C3	0.132	2.183	-1.289	-2.839	2.164	-0.228
C4	1.395	2.943	-1.563	-1.152	0.918	1.582
F5	1.485	4.024	-0.654	0.011	-0.564	-0.801
O6	0.193	1.661	0.049	2.946	-0.163	-1.157
C7	-0.859	1.393	0.727	-6.494	0.995	-1.247
O8	-2.029	1.710	0.313	3.541	-1.015	1.428
C9	-0.674	0.606	1.992	6.850	0.578	-2.674
C10	-0.383	-0.812	1.567	-0.165	-0.581	0.123
C11	-1.417	-1.670	1.204	1.445	2.769	0.976
C12	-1.163	-2.907	0.824	-1.261	-5.275	-1.547
C13	0.094	-3.477	0.806	1.213	2.549	0.604
C14	1.168	-2.613	1.179	0.133	-4.331	-1.726
C15	0.895	-1.351	1.497	0.503	2.685	1.428
H16	-0.296	-0.816	-2.974	0.326	-0.073	0.601
H17	0.258	-0.557	-1.187	0.205	-0.229	0.401
H18	-0.472	1.613	-3.267	-0.423	0.275	-1.500
H19	-0.768	2.966	-1.310	1.803	-1.586	0.137
H20	2.228	2.333	-1.401	1.396	-0.898	0.212
H21	1.376	3.309	-2.563	0.022	0.449	-0.677
H22	-1.497	0.691	2.519	-3.686	0.489	2.850
H23	0.324	1.063	2.451	-2.291	-0.996	-0.332
H24	-2.370	-1.314	1.259	-2.556	0.845	-0.012
H25	-2.004	-3.613	0.527	0.939	1.202	0.427
H26	0.255	-4.460	0.488	0.190	-1.246	-0.297
H27	2.204	-3.021	1.113	-0.920	0.611	0.309
H28	1.733	-0.784	1.846	0.261	0.705	-0.017